Computed effects of one substituent (gas phase, 298.15 K, ±0.5 kcal/mol)

**Bond dissociation enthalpy**

substituent	molecule	product	bond dissociation enthalpy (kcal/mol)
vinyl	C=CCC(N)CN(C)C	C=C[CH]C(N)CN(C)C + [H]	87.0
phenyl	CN(C)CC(N)Cc1ccccc1	CN(C)CC(N)[CH]c1ccccc1 + [H]	88.4
ethynyl	C#CCC(N)CN(C)C	C#C[CH]C(N)CN(C)C + [H]	89.8
amino	CN(C)CC(N)CN	CN(C)CC(N)[CH]N + [H]	92.1
formyl	CN(C)CC(N)CC=O	CN(C)CC(N)[CH]C=O + [H]	92.2
acetamido	CC(=O)NCC(N)CN(C)C	CC(=O)N[CH]C(N)CN(C)C + [H]	92.3
mercapto	CN(C)CC(N)CS	CN(C)CC(N)[CH]S + [H]	92.8
dimethylamino	CN(C)CC(N)CN(C)C	CN(C)[CH]C(N)CN(C)C + [H]	92.8
cyano	CN(C)CC(N)CC#N	CN(C)CC(N)[CH]C#N + [H]	93.2
methylthio	CSCC(N)CN(C)C	CS[CH]C(N)CN(C)C + [H]	93.9
hydroxy	CN(C)CC(N)CO	CN(C)CC(N)[CH]O + [H]	94.0
acetyl	CC(=O)CC(N)CN(C)C	CC(=O)[CH]C(N)CN(C)C + [H]	94.8
methoxycarbonyl	COC(=O)CC(N)CN(C)C	COC(=O)[CH]C(N)CN(C)C + [H]	95.4
methoxy	COCC(N)CN(C)C	CO[CH]C(N)CN(C)C + [H]	95.5
nitro	CN(C)CC(N)C[N+](=O)[O-]	CN(C)CC(N)[CH][N+](=O)[O-] + [H]	97.0
carbamoyl	CN(C)CC(N)CC(N)=O	CN(C)CC(N)[CH]C(N)=O + [H]	97.0
carboxy	CN(C)CC(N)CC(=O)O	CN(C)CC(N)[CH]C(=O)O + [H]	97.5
cyclopropyl	CN(C)CC(N)CC1CC1	CN(C)CC(N)[CH]C1CC1 + [H]	97.7
tert-butyl	CN(C)CC(N)CC(C)(C)C	CN(C)CC(N)[CH]C(C)(C)C + [H]	97.8
chloro	CN(C)CC(N)CCl	CN(C)CC(N)[CH]Cl + [H]	98.2
acetoxy	CC(=O)OCC(N)CN(C)C	CC(=O)O[CH]C(N)CN(C)C + [H]	98.8
bromo	CN(C)CC(N)CBr	CN(C)CC(N)[CH]Br + [H]	99.4
methyl	CCC(N)CN(C)C	C[CH]C(N)CN(C)C + [H]	99.7
ethyl	CCCC(N)CN(C)C	CC[CH]C(N)CN(C)C + [H]	99.8
benzyl	CN(C)CC(N)CCc1ccccc1	CN(C)CC(N)[CH]Cc1ccccc1 + [H]	99.8
isopropyl	CC(C)CC(N)CN(C)C	CC(C)[CH]C(N)CN(C)C + [H]	100.0
methylsulfonyl	CN(C)CC(N)CS(C)(=O)=O	CN(C)CC(N)[CH]S(C)(=O)=O + [H]	100.1
hydroxymethyl	CN(C)CC(N)CCO	CN(C)CC(N)[CH]CO + [H]	100.3
aminomethyl	CN(C)CC(N)CCN	CN(C)CC(N)[CH]CN + [H]	100.6
fluoro	CN(C)CC(N)CF	CN(C)CC(N)[CH]F + [H]	100.6
H	CC(N)CN(C)C	[CH2]C(N)CN(C)C + [H]	102.1
trifluoromethyl	CN(C)CC(N)CC(F)(F)F	CN(C)CC(N)[CH]C(F)(F)F + [H]	102.3

**Deprotonation enthalpy**

substituent	molecule	product	deprotonation enthalpy (kcal/mol)
hydroperoxy	OOCC(O)CC1CC1	[O-]C(COO)CC1CC1	352.6
carbamoyl	NC(=O)CC(O)CC1CC1	NC(=O)CC([O-])CC1CC1	353.8
methylsulfonyl	CS(=O)(=O)CC(O)CC1CC1	CS(=O)(=O)CC([O-])CC1CC1	355.0
hydroxymethyl	OCCC(O)CC1CC1	[O-]C(CCO)CC1CC1	357.6
nitro	O=[N+]([O-])CC(O)CC1CC1	O=[N+]([O-])CC([O-])CC1CC1	357.7
cyano	N#CCC(O)CC1CC1	N#CCC([O-])CC1CC1	359.3
acetamido	CC(=O)NCC(O)CC1CC1	CC(=O)NCC([O-])CC1CC1	359.5
peroxycarboxy	O=C(CC(O)CC1CC1)OO	O=C(CC([O-])CC1CC1)OO	361.1
bromo	OC(CBr)CC1CC1	[O-]C(CBr)CC1CC1	361.7
hydroxy	OCC(O)CC1CC1	[O-]C(CO)CC1CC1	362.5
chloro	OC(CCl)CC1CC1	[O-]C(CCl)CC1CC1	363.7
acetyl	CC(=O)CC(O)CC1CC1	CC(=O)CC([O-])CC1CC1	364.7
formyl	O=CCC(O)CC1CC1	O=CCC([O-])CC1CC1	364.7
trifluoromethyl	OC(CC1CC1)CC(F)(F)F	[O-]C(CC1CC1)CC(F)(F)F	364.8
fluoro	OC(CF)CC1CC1	[O-]C(CF)CC1CC1	367.4
acetoxy	CC(=O)OCC(O)CC1CC1	CC(=O)OCC([O-])CC1CC1	367.6
benzyl	OC(CCc1ccccc1)CC1CC1	[O-]C(CCc1ccccc1)CC1CC1	367.6
ethynyl	C#CCC(O)CC1CC1	C#CCC([O-])CC1CC1	368.0
phenyl	OC(Cc1ccccc1)CC1CC1	[O-]C(Cc1ccccc1)CC1CC1	368.3
tert-butyl	CC(C)(C)CC(O)CC1CC1	CC(C)(C)CC([O-])CC1CC1	369.3
methoxycarbonyl	COC(=O)CC(O)CC1CC1	COC(=O)CC([O-])CC1CC1	369.3
methylthio	CSCC(O)CC1CC1	CSCC([O-])CC1CC1	369.4
amino	NCC(O)CC1CC1	NCC([O-])CC1CC1	369.6
aminomethyl	NCCC(O)CC1CC1	NCCC([O-])CC1CC1	369.7
isopropyl	CC(C)CC(O)CC1CC1	CC(C)CC([O-])CC1CC1	371.4
vinyl	C=CCC(O)CC1CC1	C=CCC([O-])CC1CC1	371.9
cyclopropyl	OC(CC1CC1)CC1CC1	[O-]C(CC1CC1)CC1CC1	372.1
dimethylamino	CN(C)CC(O)CC1CC1	CN(C)CC([O-])CC1CC1	372.4
ethyl	CCCC(O)CC1CC1	CCCC([O-])CC1CC1	372.5
methoxy	COCC(O)CC1CC1	COCC([O-])CC1CC1	372.8
methyl	CCC(O)CC1CC1	CCC([O-])CC1CC1	374.3
H	CC(O)CC1CC1	CC([O-])CC1CC1	374.9

**Proton affinity**

substituent	molecule	product	proton affinity (kcal/mol)
4-nitrophenyl	O=[N+]([O-])c1ccc(CSSCc2cccs2)cc1	O=[N+]([O-])c1ccc(C[SH+]SCc2cccs2)cc1	193.7
phenoxy	c1ccc(OCSSCc2cccs2)cc1	c1ccc(OC[SH+]SCc2cccs2)cc1	194.5
formyl	O=CCSSCc1cccs1	O=CC[SH+]SCc1cccs1	195.8
H	CSSCc1cccs1	C[SH+]SCc1cccs1	196.5
hydroxymethyl	OCCSSCc1cccs1	OCC[SH+]SCc1cccs1	200.0
isopropyl	CC(C)CSSCc1cccs1	CC(C)C[SH+]SCc1cccs1	200.9
4-methoxyphenyl	COc1ccc(CSSCc2cccs2)cc1	COc1ccc(C[SH+]SCc2cccs2)cc1	203.7
trimethylsilyl	C[Si](C)(C)CSSCc1cccs1	C[Si](C)(C)C[SH+]SCc1cccs1	203.7